**Computed electron affinities of radicals (isolated molecules, 298.15 K, ±0.5 kcal/mol)**

radical	anion	electron affinity (kcal/mol)
[O]NC1CCSCO1	[O-]NC1CCSCO1	23.5